## Bond dissociation enthalpies (computed, isolated molecules, 298.15 K, ±0.02 eV)

### COc1csc(O)n1

bond	radicals formed	bond dissociation enthalpy (eV)
C-H	COc1[c]sc(O)n1 + [H] (hydrogen atom)	5.149
C-O	COc1cs[c]n1 + [OH] (hydroxyl radical)	4.918
C-O	C[O] (methoxy radical) + Oc1n[c]cs1	4.540
C-H	[CH2]Oc1csc(O)n1 + [H] (hydrogen atom)	4.260
O-H	COc1csc([O])n1 + [H] (hydrogen atom)	3.085
C-O	[CH3] (methyl radical) + [O]c1csc(O)n1	2.464

### CS(=O)(=O)C1CCN(O)CC1

bond	radicals formed	bond dissociation enthalpy (eV)
C-H	[CH2]S(=O)(=O)C1CCN(O)CC1 + [H] (hydrogen atom)	4.530
C-H	CS(=O)(=O)C1[CH]CN(O)CC1 + [H] (hydrogen atom)	4.315
C-H	CS(=O)(=O)[C]1CCN(O)CC1 + [H] (hydrogen atom)	4.200
C-H	CS(=O)(=O)C1C[CH]N(O)CC1 + [H] (hydrogen atom)	4.124
O-H	CS(=O)(=O)C1CCN([O])CC1 + [H] (hydrogen atom)	3.279
C-S	C[S](=O)=O + ON1CC[CH]CC1	3.116
C-S	[CH3] (methyl radical) + O=[S](=O)C1CCN(O)CC1	3.086
N-O	CS(=O)(=O)C1CC[N]CC1 + [OH] (hydroxyl radical)	2.774

### CC(OS(C)(=O)=O)C(=O)O

bond	radicals formed	bond dissociation enthalpy (eV)
O-H	CC(OS(C)(=O)=O)C([O])=O + [H] (hydrogen atom)	4.851
C-O	CC([C]=O)OS(C)(=O)=O + [OH] (hydroxyl radical)	4.756
C-H	[CH2]S(=O)(=O)OC(C)C(=O)O + [H] (hydrogen atom)	4.543
C-H	[CH2]C(OS(C)(=O)=O)C(=O)O + [H] (hydrogen atom)	4.497
C-H	C[C](OS(C)(=O)=O)C(=O)O + [H] (hydrogen atom)	3.975
C-C	C[CH]OS(C)(=O)=O + O=[C]O	3.876
C-C	[CH3] (methyl radical) + CS(=O)(=O)O[CH]C(=O)O	3.782
O-S	CC([O])C(=O)O + C[S](=O)=O	3.573
C-O	C[CH]C(=O)O + CS([O])(=O)=O	3.479
C-S	CC(O[S](=O)=O)C(=O)O + [CH3] (methyl radical)	3.426

### CC(=O)OCC(=O)NC[N+](=O)[O-]

bond	radicals formed	bond dissociation enthalpy (eV)
N-H	CC(=O)OCC(=O)[N]C[N+](=O)[O-] + [H] (hydrogen atom)	4.830
C-H	[CH2]C(=O)OCC(=O)NC[N+](=O)[O-] + [H] (hydrogen atom)	4.281
C-O	C[C]=O (acetyl radical) + [O]CC(=O)NC[N+](=O)[O-]	4.261
C-N	CC(=O)OCC([NH])=O + [CH2][N+](=O)[O-]	4.232
C-N	CC(=O)OC[C]=O + [NH]C[N+](=O)[O-]	4.198
C-C	[CH3] (methyl radical) + O=[C]OCC(=O)NC[N+](=O)[O-]	4.152
C-H	CC(=O)O[CH]C(=O)NC[N+](=O)[O-] + [H] (hydrogen atom)	3.988
C-H	CC(=O)OCC(=O)N[CH][N+](=O)[O-] + [H] (hydrogen atom)	3.839
C-C	[CH2]OC(C)=O + O=[C]NC[N+](=O)[O-]	3.837
C-O	CC([O])=O + [CH2]C(=O)NC[N+](=O)[O-]	3.627
C-N	[CH2]NC(=O)COC(C)=O + O=[N+][O-]	2.369

### Oc1cncnc1

bond	radicals formed	bond dissociation enthalpy (eV)
C-O	[OH] (hydroxyl radical) + [c]1cncnc1	4.819
C-H	Oc1cn[c]nc1 + [H] (hydrogen atom)	4.777
C-H	Oc1[c]ncnc1 + [H] (hydrogen atom)	4.571
O-H	[O]c1cncnc1 + [H] (hydrogen atom)	3.884